Computed electron affinities of radicals (gas phase, 298.15 K, ±0.5 kcal/mol)

radical: anion; electron affinity (kcal/mol)
COCOC(=O)[C](O)Cl: COCOC(=O)[C-](O)Cl; 38.1
CC#C[N]C(=S)NC#N: CC#C[N-]C(=S)NC#N; 81.1
CC#CNC(=S)[N]C#N: CC#CNC(=S)[N-]C#N; 87.1